Conformers of C=CO[C@@H]([C@H]1CCCO[C@@H]1S)S(C)(=O)=O (calculated, isolated molecules, atoms numbered as in the SMILES, hydrogens last, ±0.4 kJ/mol)

conformer: shape | relative energy (kJ/mol)
1: C1-C2-O3-C4 -178°; C2-O3-C4-C5 149°; O3-C4-C5-C6 172°; O9-C10-S11-H28 70°; O3-C4-S12-C13 -66°; C4 on C5 axial; S11 on C10 axial | 0.00
2: C1-C2-O3-C4 4°; C2-O3-C4-C5 135°; O3-C4-C5-C6 175°; O9-C10-S11-H28 59°; O3-C4-S12-C13 41° | 18.02
3: C1-C2-O3-C4 168°; C2-O3-C4-C5 155°; O3-C4-C5-C6 -58°; O9-C10-S11-H28 156°; O3-C4-S12-C13 -31°; C4 on C5 axial; S11 on C10 axial | 18.19
4: C1-C2-O3-C4 11°; C2-O3-C4-C5 133°; O3-C4-C5-C6 -179°; O9-C10-S11-H28 50°; O3-C4-S12-C13 34° | 20.89
5: C1-C2-O3-C4 170°; C2-O3-C4-C5 134°; O3-C4-C5-C6 -92°; O9-C10-S11-H28 162°; O3-C4-S12-C13 46°; C4 on C5 axial; S11 on C10 axial | 21.43